**Bonds broken and formed, computed (gas phase, 298.15 K, bond dissociation enthalpies in kcal/mol, machine-learned potential, ±0.5 kcal/mol)**

Fc1cnn[nH]1 + Cl → Clc1cnn[nH]1 + F
Broken: C-F in Fc1cnn[nH]1 126.8, Cl-H in Cl 103.0
Formed: C-Cl in Clc1cnn[nH]1 100.4, F-H in F 136.3
ΔH = 229.8 - 236.7 = -6.9 kcal/mol

Fc1cnncn1 + C → Cc1nncc(F)n1 + [H][H]
Broken: C-H in Fc1cnncn1 111.0, C-H in C 104.7
Formed: C-C in Cc1nncc(F)n1 105.8, H-H in [H][H] 104.1
ΔH = 215.7 - 209.9 = 5.8 kcal/mol

Fc1cnnnc1 + C → Cc1nnncc1F + [H][H]
Broken: C-H in Fc1cnnnc1 108.2, C-H in C 104.7
Formed: C-C in Cc1nnncc1F 102.8, H-H in [H][H] 104.1
ΔH = 212.9 - 206.9 = 6.0 kcal/mol